**Isomers (computed, gas phase, 298.15 K)**

**C5H5N3O3 (±0.2 kcal/mol)**

| isomer | enthalpy above the lowest of these (kcal/mol) |
| --- | --- |
| O=C(O)n1ccnc1/C=N\O | 1.5 |
| O=C(O)n1ccnc1/C=N/O | 0.0 |

**C11H14ClN (±0.6 kcal/mol)**

| isomer | enthalpy above the lowest of these (kcal/mol) |
| --- | --- |
| ClN1CC[C@H](Cc2ccccc2)C1 | 34.1 |
| CN(C)C/C=C/c1cccc(Cl)c1 | 30.5 |
| ClN1CCC(c2ccccc2)CC1 | 29.0 |
| CN(C)c1cccc(/C=C/CCl)c1 | 28.6 |
| CN(C)/C=C/c1cccc(CCl)c1 | 25.4 |
| C=CC[C@H](CN)c1ccc(Cl)cc1 | 23.0 |
| C/N=C(/CCl)CCc1ccccc1 | 19.8 |
| Cl[C@H]1CCN(Cc2ccccc2)C1 | 15.9 |
| C=C(C)C[C@H](Cl)c1ccc(N)cc1 | 13.5 |
| Cl[C@H]1CCCc2ccccc2NC1 | 10.8 |
| ClC1CCN(c2ccccc2)CC1 | 9.1 |
| Cl[C@H]1CCC[C@H](c2ccccc2)N1 | 0.0 |

**C14H14O (±0.2 kcal/mol)**

| isomer | enthalpy above the lowest of these (kcal/mol) |
| --- | --- |
| C#CCC(=C)CO/C=C/c1ccccc1 | 0.4 |
| C#CCC(=C)CO/C=C\c1ccccc1 | 0.0 |

**C9H17O2P (±0.2 kcal/mol)**

| isomer | enthalpy above the lowest of these (kcal/mol) |
| --- | --- |
| C=C[C@H](OC/C=C\CO)P(C)C | 1.4 |
| C=C[C@H](OC/C=C/CO)P(C)C | 0.0 |

**C11H12O2 (±0.2 kcal/mol)**

| isomer | enthalpy above the lowest of these (kcal/mol) |
| --- | --- |
| CC(=O)/C=C\[C@H]1C[C@H]1c1ccco1 | 2.2 |
| CC(=O)/C=C\[C@H]1C[C@@H]1c1ccco1 | 2.1 |
| CC(=O)/C=C/[C@H]1C[C@H]1c1ccco1 | 0.3 |
| CC(=O)/C=C/[C@H]1C[C@@H]1c1ccco1 | 0.0 |

**C5H9BrOS (±0.18 kcal/mol)**

| isomer | enthalpy above the lowest of these (kcal/mol) |
| --- | --- |
| S[C@H]1CCC[C@@H](Br)O1 | 3.4 |
| S[C@H]1CCC[C@H](Br)O1 | 0.0 |